**Calculated geometry and vibrations of Cc1ncc(C[C@H]2CC[C@H]3CCC[C@H]3O2)c(C)n1, C15H22N2O (gas phase, Å, at the energy minimum)**

Frequencies (harmonic, cm-1): 5, 27, 34, 62, 78, 86, 119, 149, 187, 204, 210, 242, 299, 312, 322, 349, 391, 437, 440, 459, 473, 501, 564, 574, 591, 654, 663, 708, 744, 758, 785, 810, 844, 857, 873, 898, 911, 918, 942, 955, 972, 978, 998, 1014, 1034, 1045, 1053, 1058, 1066, 1072, 1075, 1088, 1121, 1152, 1174, 1192, 1212, 1215, 1231, 1252, 1260, 1270, 1296, 1302, 1312, 1315, 1322, 1334, 1340, 1348, 1364, 1368, 1375, 1388, 1397, 1404, 1408, 1417, 1432, 1479, 1480, 1482, 1484, 1490, 1493, 1496, 1496, 1497, 1501, 1519, 1602, 1630, 2956, 2998, 3020, 3035, 3037, 3044, 3052, 3053, 3054, 3059, 3070, 3071, 3087, 3097, 3106, 3109, 3110, 3123, 3124, 3157, 3163, 3181
Zero-point energy: 220.8 kcal/mol
Entropy at 298.15 K (vibrations below 60 cm^-1 counted as 60): 550.0 J/(mol K)
Rotational constants (GHz): 0.683, 0.302, 0.255

40
Cc1ncc(C[C@H]2CC[C@H]3CCC[C@H]3O2)c(C)n1
C -3.461 -0.311 -0.321
C 1.488 -2.733 -0.439
N -3.317 0.791 0.417
C 2.388 0.358 1.576
H -2.988 2.859 1.687
C -4.675 -1.151 -0.072
O 1.375 0.082 -1.093
H 1.088 2.083 1.583
H -1.219 2.756 1.665
H 2.095 1.957 -0.652
H 0.248 0.556 1.318
C -1.281 1.201 -0.758
H 1.949 -2.717 1.718
H -0.104 2.988 -0.597
C -1.554 0.046 -1.486
H 3.447 -2.460 -1.358
N -2.625 -0.719 -1.281
H 2.120 -1.946 -2.404
H -4.424 -2.205 -0.157
H -5.434 -0.930 -0.823
C 2.461 -1.991 -1.371
C -0.020 1.982 -1.007
H 3.260 1.013 1.501
C 2.635 -0.894 0.742
C -2.115 2.784 1.046
H -5.086 -0.935 0.909
C 1.158 1.113 1.085
H 0.653 -1.637 1.248
H 2.280 0.096 2.630
H -0.869 -0.275 -2.259
C 1.226 1.322 -0.419
C 1.618 -2.035 0.936
H 0.470 -2.640 -0.812
C -2.233 1.549 0.203
H 0.139 2.080 -2.082
H 3.434 -0.034 -1.112
H 1.719 -3.796 -0.383
H 3.638 -1.272 0.954
H -2.055 3.677 0.423
C 2.572 -0.611 -0.756